**Calculated conformers (gas phase, atoms numbered as in the SMILES, hydrogens last, from a machine-learned potential, ±0.1 kcal/mol)**

CC(=O)Nc1ccc(N(C)C)nn1

conformer	shape	relative energy (kcal/mol)
1	C1-C2-N4-C5 -179°; C2-N4-C5-C6 2°; C7-C8-N9-C10 166°	0.00
2	C1-C2-N4-C5 1°; C2-N4-C5-C6 -168°; C7-C8-N9-C10 22°	4.77
3	C1-C2-N4-C5 -10°; C2-N4-C5-C6 45°; C7-C8-N9-C10 18°	5.09
4	C1-C2-N4-C5 -9°; C2-N4-C5-C6 47°; C7-C8-N9-C10 -168°	5.31

C=CCc1cccnc1C(C)(C)C

conformer	shape	relative energy (kcal/mol)
1	C1-C2-C3-C4 4°; C2-C3-C4-C5 78°; N8-C9-C10-C11 -125°	0.00
2	C1-C2-C3-C4 -120°; C2-C3-C4-C5 70°; N8-C9-C10-C11 -123°	0.22
3	C1-C2-C3-C4 121°; C2-C3-C4-C5 -36°; N8-C9-C10-C11 -125°	0.58
4	C1-C2-C3-C4 -135°; C2-C3-C4-C5 -73°; N8-C9-C10-C11 5°	0.87
5	C1-C2-C3-C4 4°; C2-C3-C4-C5 -96°; N8-C9-C10-C11 -171°	0.98